Reaction enthalpies from bond strengths (calculated, isolated molecules, 298.15 K, bond dissociation enthalpies in kcal/mol, ±0.5 kcal/mol)

NCCC=NCCO + hydrogen, [H][H] -> CCC=NCCO + ammonia, N
Broken: C-N in NCCC=NCCO 86.1, H-H in hydrogen, [H][H] 104.1
Formed: C-H in CCC=NCCO 101.9, N-H in ammonia, N 107.2
ΔH = 190.2 - 209.1 = -18.9 kcal/mol